Computed bond lengths and angles of NN(B(O)O)c1conn1 (isolated molecules, atoms numbered as in the SMILES, hydrogens last)

bond,length (Å)
N1-N2,1.420
N2-B3,1.440
B3-O4,1.355
B3-O5,1.366
N2-C6,1.378
C6:C7,1.357
C7:O8,1.346
O8:N9,1.384
N9:N10,1.269
N10:C6,1.373
N1-H11,1.012
N1-H12,1.012
O4-H13,0.966
O5-H14,0.958
C7-H15,1.071

angle,value (degrees)
N1-N2-B3,122.1
N1-N2-C6,112.3
B3-N2-C6,125.6
N2-B3-O4,123.7
N2-B3-O5,115.4
O4-B3-O5,121.0
N2-C6-C7,131.4
N2-C6-N10,121.9
C7-C6-N10,106.7
C6-C7-O8,107.4
C7-O8-N9,107.5
O8-N9-N10,108.3
N9-N10-C6,110.2